A distorted molecule, calculated positions (Å), relaxed positions (Å), forces (kcal/mol/Å, ±0.2) and work on the way back, half of force times distance (kcal/mol). Atoms in the order of the SMILES, hydrogens last

## N#CC[C@@H](C#N)Cc1ccc(F)cc1

atom x y z x0 y0 z0 Fx Fy Fz work
N1 1.857 -3.191 1.293 1.774 -3.093 1.183 -185.5 133.6 9.3 13.7
C2 0.804 -2.444 1.352 0.821 -2.461 1.353 229.6 -161.6 -17.2 3.3
C3 -0.385 -1.702 1.428 -0.387 -1.654 1.512 6.1 64.7 42.8 3.3
C4 -1.191 -1.715 0.159 -1.217 -1.652 0.216 42.0 169.9 70.1 6.8
C5 -2.406 -0.926 0.551 -2.440 -0.877 0.446 -36.3 37.5 -25.4 2.9
N6 -3.341 -0.215 0.670 -3.398 -0.253 0.625 44.1 -36.8 1.4 -0.6
C7 -0.320 -1.033 -0.918 -0.437 -1.105 -0.999 -129.0 -77.2 -96.1 14.2
C8 0.257 0.261 -0.779 0.146 0.264 -0.773 -258.9 33.1 -28.9 14.3
C9 1.414 0.391 -0.416 1.484 0.408 -0.406 236.3 -30.8 62.5 8.3
C10 1.951 1.585 -0.126 2.030 1.663 -0.160 69.7 130.9 18.8 7.5
C11 1.252 2.731 -0.344 1.213 2.771 -0.287 -17.7 67.5 28.5 2.5
F12 1.743 4.098 0.056 1.730 3.987 -0.052 -22.7 -89.5 -29.8 6.7
C13 -0.127 2.630 -0.704 -0.116 2.671 -0.655 42.7 164.6 28.8 4.3
C14 -0.617 1.466 -0.747 -0.643 1.409 -0.899 -72.8 -176.6 -75.1 11.7
H15 -0.905 -2.114 2.286 -0.975 -2.052 2.337 -9.8 6.8 5.0 0.7
H16 -0.060 -0.567 1.660 -0.095 -0.636 1.766 -21.1 -56.3 -6.6 2.0
H17 -1.516 -2.597 -0.016 -1.522 -2.676 -0.006 -38.4 -140.2 -44.8 5.4
H18 0.378 -1.731 -1.282 0.360 -1.815 -1.218 27.0 -23.3 2.5 0.8
H19 -1.190 -1.214 -1.833 -1.112 -1.097 -1.855 55.9 33.0 38.7 3.7
H20 2.154 -0.383 -0.240 2.112 -0.469 -0.314 -12.7 -16.4 -7.7 1.3
H21 2.970 1.812 0.227 3.065 1.787 0.122 -10.0 -21.1 -3.0 -0.1
H22 -0.832 3.502 -0.776 -0.717 3.562 -0.748 29.6 -15.9 -0.1 1.2
H23 -1.666 1.312 -1.171 -1.681 1.318 -1.187 31.8 4.3 26.2 -0.4

Sum of the work: 113.7 kcal/mol. Energy above the relaxed shape: 113.2 kcal/mol